**Heats of reaction (computed, gas phase, 298.15 K, ±0.7 kcal/mol)**

reaction                                                                    type                                                heat of reaction (kcal/mol)  ΔG (kcal/mol)  log10 K
CC(=O)c1cscc1C(F)(F)F + [H][H] -> CC(O)c1cscc1C(F)(F)F                      hydrogenation of the C=O bond                       -15.3                        -6.7           4.9
CC(=O)c1cscc1C(F)(F)F + ClCl -> CC(=O)c1csc(Cl)c1C(F)(F)F + Cl              chlorination of the aromatic ring                   -20.6                        -20.4          14.9
CC(=O)c1cscc1C(F)(F)F + CN -> CN=C(C)c1cscc1C(F)(F)F + O                    imine formation with methylamine                    -0.8                         0.2            -0.1
CC(=O)c1cscc1C(F)(F)F + C#N -> CC(O)(C#N)c1cscc1C(F)(F)F                    addition of hydrogen cyanide to the carbonyl group  -8.1                         3.5            -2.6
CC(=O)c1cscc1C1CC1 + CO -> COC(C)(O)c1cscc1C1CC1                            addition of methanol to the carbonyl group          -6.3                         7.4            -5.4
CC(=O)c1cscc1C1CC1 + O[N+](=O)[O-] -> CC(=O)c1c(C2CC2)csc1[N+](=O)[O-] + O  nitration of the aromatic ring with nitric acid     -22.7                        -21.6          15.8
CC(=O)c1cscc1C1CC1 + [H][H] -> CC(O)c1cscc1C1CC1                            hydrogenation of the C=O bond                       -12.3                        -3.6           2.6
CC(=O)c1cscc1C1CC1 + C -> CC=O + Cc1cscc1C1CC1                              exchange of groups with methane                     9.6                          7.0            -5.1